Conformers of Brc1cc(Cc2ccccc2)n[nH]1, calculated (gas phase, atoms numbered as in the SMILES, hydrogens last, ±0.004 eV)

{"conformer": "1", "shape": "C3-C4-C5-C6 67°; C4-C5-C6-C7 -107°", "energy_above_the_lowest_ev": 0.000}
{"conformer": "2", "shape": "C3-C4-C5-C6 41°; C4-C5-C6-C7 63°", "energy_above_the_lowest_ev": 0.000}
{"conformer": "3", "shape": "C3-C4-C5-C6 96°; C4-C5-C6-C7 -41°", "energy_above_the_lowest_ev": 0.048}